Enthalpies of isomers (calculated, isolated molecules, 298.15 K, ±0.5 kcal/mol)

C11H25N

isomer: enthalpy above the lowest of these (kcal/mol)
CC[C@H](CCCN)CC(C)(C)C: 0.0
CC[C@H](CCN(C)C)C(C)(C)C: 11.2

C7H10F4O

FC(F)(F)OC1(F)CCCCC1: 0.0
FC(F)(F)O[C@@H]1CC[C@@H](F)CC1: 3.3
FC[C@H]1CC[C@H](OC(F)(F)F)C1: 11.9
F[C@H](CC1CCC1)OC(F)(F)F: 27.1